One bond to hydrogen stretched or pressed: calculated positions (Å) and forces (eV/Å, ±0.009); atoms in the order of the SMILES, hydrogens last

molecule,bond,relaxed length (Å),length (Å),"force on H, away from its neighbour (eV/Å)",energy above the relaxed shape (eV)
N=C(CS)OCCCl,C6–H13,1.090,1.308,-3.938,0.527

# N=C(CS)OCCCl

atom x y z Fx Fy Fz
N1 -0.072 -0.492 1.350 -0.037 0.018 -0.003
C2 -0.110 0.461 0.520 -0.049 -0.017 0.081
C3 -0.815 1.792 0.625 0.028 -0.002 0.016
S4 -1.564 2.136 2.227 0.004 0.000 -0.001
O5 0.517 0.405 -0.672 0.236 -0.298 0.040
C6 1.201 -0.811 -0.974 1.656 -0.878 2.708
C7 0.258 -1.911 -1.395 0.122 -0.044 0.232
Cl8 -0.629 -1.474 -2.880 0.008 0.029 -0.011
H9 -0.605 -0.236 2.177 -0.005 0.021 0.004
H10 -1.626 1.805 -0.101 -0.021 0.009 -0.012
H11 -0.125 2.584 0.344 -0.006 0.002 -0.001
H12 -0.421 2.367 2.883 -0.006 -0.002 -0.003
H13 1.868 -1.210 0.078 -2.010 1.184 -3.173
H14 1.881 -0.557 -1.782 0.093 -0.027 0.131
H15 0.824 -2.813 -1.610 -0.003 0.010 -0.006
H16 -0.474 -2.113 -0.622 -0.012 -0.005 -0.003